A distorted molecule, calculated positions (Å) and forces (eV/Å, ±0.009). Atoms in the order of the SMILES, hydrogens last

# CC(=O)O[C@@H]1CC[C@@H](OC(F)(F)F)CC1

Energy above the relaxed shape: 1.909 eV

atom  x (Å)   y (Å)   z (Å)   Fx (eV/Å)  Fy (eV/Å)  Fz (eV/Å)
C1    2.545   -1.133  -2.975  0.905      2.024      0.194
C2    1.449   -1.613  -2.111  2.975      -3.692     -2.470
O3    1.311   -2.791  -1.936  -0.487     -2.052     0.714
O4    0.733   -0.733  -1.654  -3.624     5.249      2.730
C5    -0.403  -1.073  -0.684  0.220      -0.106     -5.041
C6    -1.374  0.104   -0.838  2.115      1.011      -0.709
C7    -0.757  1.406   -0.195  -0.202     0.349      -2.095
C8    -0.313  1.176   1.189   0.917      -2.475     1.709
O9    -1.466  0.712   2.051   1.205      1.904      -0.184
C10   -1.858  1.694   2.925   0.177      -1.100     -1.917
F11   -0.955  2.111   3.763   1.442      -0.656     1.590
F12   -2.177  2.818   2.314   -1.180     0.756      -1.153
F13   -2.880  1.186   3.539   -1.021     0.063      1.029
C14   0.654   -0.026  1.243   3.325      -0.683     0.671
C15   0.178   -1.344  0.591   -5.456     4.088      3.615
H16   3.233   -0.509  -2.349  -0.504     -0.328     -0.745
H17   2.184   -0.564  -3.820  -0.318     0.705      0.139
H18   3.089   -1.893  -3.451  0.655      -1.390     0.037
H19   -0.778  -1.965  -1.202  -0.356     0.070      0.621
H20   -1.636  0.296   -1.927  0.357      -0.441     1.453
H21   -2.212  -0.199  -0.291  -1.614     -0.115     0.676
H22   0.141   1.763   -0.826  -1.358     -0.568     0.998
H23   -1.502  2.209   -0.172  0.106      -0.105     -0.334
H24   0.193   2.024   1.661   -0.430     -0.046     -0.122
H25   1.046   -0.289  2.285   -1.073     0.667      -1.044
H26   1.660   0.227   0.744   -1.519     0.157      0.320
H27   0.812   -2.101  0.599   2.915      -3.191     0.111
H28   -0.789  -1.605  1.214   1.830      -0.097     -0.789